Calculated conformers of O=C(/C=C(\O)c1ccncc1)COC(F)(F)F (gas phase, atoms numbered as in the SMILES, hydrogens last, ±0.4 kJ/mol)

conformer: shape | relative energy (kJ/mol)
1: O1-C2-C3-C4 0°; C3-C4-O5-H19 0°; C3-C4-C6-C7 -168°; O1-C2-C12-O13 178°; C2-C12-O13-C14 178°; hydrogen bond O5-H···O1 1.63 Å | 0.0
2: O1-C2-C3-C4 1°; C3-C4-O5-H19 0°; C3-C4-C6-C7 -13°; O1-C2-C12-O13 -171°; C2-C12-O13-C14 96°; hydrogen bond O5-H···O1 1.64 Å | 1.1
3: O1-C2-C3-C4 0°; C3-C4-O5-H19 0°; C3-C4-C6-C7 -163°; O1-C2-C12-O13 -1°; C2-C12-O13-C14 -96°; hydrogen bond O5-H···O1 1.66 Å | 9.5
4: O1-C2-C3-C4 0°; C3-C4-O5-H19 0°; C3-C4-C6-C7 -16°; O1-C2-C12-O13 -5°; C2-C12-O13-C14 -94°; hydrogen bond O5-H···O1 1.66 Å | 9.5
5: O1-C2-C3-C4 0°; C3-C4-O5-H19 0°; C3-C4-C6-C7 -18°; O1-C2-C12-O13 -4°; C2-C12-O13-C14 171°; hydrogen bond O5-H···O1 1.66 Å | 10.0